# Conformers of C=C[C@H](S/C=C/C1CC1)c1ccc(C)cc1 (computed, gas phase, atoms numbered as in the SMILES, hydrogens last, ±0.4 kJ/mol)

| conformer | shape | relative energy (kJ/mol) |
| --- | --- | --- |
| 1 | C1-C2-C3-S4 -108°; C2-C3-S4-C5 -176°; C3-S4-C5-C6 95°; C5-C6-C7-C8 -152°; C2-C3-C10-C11 -127° | 0.0 |
| 2 | C1-C2-C3-S4 -114°; C2-C3-S4-C5 59°; C3-S4-C5-C6 -148°; C5-C6-C7-C8 -99°; C2-C3-C10-C11 58° | 4.8 |
| 3 | C1-C2-C3-S4 -112°; C2-C3-S4-C5 62°; C3-S4-C5-C6 -135°; C5-C6-C7-C8 -92°; C2-C3-C10-C11 61° | 4.8 |
| 4 | C1-C2-C3-S4 -116°; C2-C3-S4-C5 62°; C3-S4-C5-C6 -179°; C5-C6-C7-C8 -93°; C2-C3-C10-C11 60° | 5.7 |
| 5 | C1-C2-C3-S4 -121°; C2-C3-S4-C5 -77°; C3-S4-C5-C6 125°; C5-C6-C7-C8 92°; C2-C3-C10-C11 10° | 6.4 |